**Geometry (calculated, gas phase, Å, at the energy minimum)**

CC(=O)Oc1cccc(/C=C/CC#N)c1, C12H11NO2

Rotational constants (GHz): 1.110, 0.283, 0.231

26
CC(=O)Oc1cccc(/C=C/CC#N)c1
H 2.0167 1.4143 1.9387
H 2.0088 4.1527 -0.2186
C 1.3279 1.2953 1.1090
H 0.6269 4.4331 0.8160
C -0.6663 -1.6398 -0.1360
N 3.0598 3.9215 2.7297
C 2.3613 3.8658 1.8106
H 0.3393 2.2709 -0.4711
C 1.4757 3.7668 0.6518
C -2.1219 -1.3604 -1.9939
C 0.9928 2.3672 0.3875
H -4.2225 -1.6097 -1.7910
H -0.2614 -3.7183 0.1436
O -1.8483 -1.9547 -0.7984
C 0.0707 -2.7112 0.3472
C -3.4405 -1.8503 -2.5081
C -0.2949 -0.3302 0.1115
H 1.7858 -3.2789 1.4958
H -0.9039 0.4790 -0.2597
C 1.6000 -1.1472 1.3549
H 2.4878 -0.9507 1.9403
H -3.4126 -2.9325 -2.6145
C 1.2077 -2.4553 1.1025
H -3.6497 -1.3836 -3.4635
C 0.8626 -0.0733 0.8508
O -1.4018 -0.5704 -2.5353

CC(=O)Oc1cccc(/C=C\CC#N)c1, C12H11NO2

Rotational constants (GHz): 0.672, 0.581, 0.334

26
CC(=O)Oc1cccc(/C=C\CC#N)c1
C 2.9725 0.0928 0.7138
H -3.5036 -2.6718 1.2029
C -3.3122 -2.2382 0.2285
H -0.7949 3.6936 -1.7360
C 1.9183 -2.0089 1.4457
H 2.5051 -0.4777 2.7209
C -1.1225 0.4488 -0.8990
H 4.0355 -0.0415 0.8655
C -1.5001 1.7190 -1.2962
H 0.4568 -0.8818 -0.3644
H 3.3284 1.3330 -0.9119
C -2.2581 -1.1842 0.3540
H 1.5573 3.1828 -1.1832
H -4.2209 -1.8082 -0.1853
H -2.5375 1.9254 -1.5143
C 0.8032 2.4109 -1.1090
C 2.5661 0.8507 -0.3115
C 0.1969 0.1345 -0.6194
H -2.9647 -3.0073 -0.4588
O -1.6253 -0.9274 1.3391
C -0.5193 2.6999 -1.4138
C 2.0761 -0.5785 1.7240
C 1.1713 1.1294 -0.6855
H 1.0820 -0.1321 1.7402
O -2.1040 -0.5332 -0.8375
N 1.7936 -3.1301 1.1914

CC(=O)Oc1cccc(/C=C/CC(=O)O)c1, C12H12O4

Rotational constants (GHz): 0.785, 0.240, 0.192

28
CC(=O)Oc1cccc(/C=C/CC(=O)O)c1
C -1.7072 -0.6863 -1.1861
O 3.0360 -0.3655 2.9253
H 1.0444 1.0858 -3.1844
C -4.2690 -1.7630 1.1823
H 2.5402 0.9745 -1.3014
H 1.0939 0.7543 1.3842
H 5.1629 0.2105 3.4762
H -2.8462 -0.7232 -2.9942
C 3.1961 1.3917 1.2723
C 1.9019 0.9336 0.6862
C -0.9154 0.2171 -3.2489
C 1.7178 0.7613 -0.6255
C -3.2679 -0.8269 0.5779
H -4.7931 -1.2580 1.9851
H 3.0978 2.3912 1.7068
C 0.4668 0.3305 -1.2620
O 4.9392 0.8032 2.7474
H -1.0590 0.4269 -4.2990
H -3.7516 -2.6390 1.5691
H -4.9686 -2.1014 0.4220
O -2.9932 0.2688 0.9762
C 3.6748 0.4987 2.3874
C 0.2674 0.5860 -2.6215
C -0.5347 -0.3295 -0.5460
H -0.4009 -0.5739 0.4974
O -2.6925 -1.4060 -0.5149
C -1.9190 -0.4210 -2.5302
H 3.9793 1.4598 0.5183

CC(=O)Oc1cccc(/C=C/OC(F)(F)F)c1, C11H9F3O3

Rotational constants (GHz): 0.717, 0.211, 0.171

26
CC(=O)Oc1cccc(/C=C/OC(F)(F)F)c1
C -0.4815 -1.3778 0.4007
C -1.1767 -1.2371 2.7149
F -0.2871 -2.4398 -5.3571
H -1.7137 -1.6534 3.5549
C 0.7287 2.6906 1.1342
C 0.2226 -0.1815 0.5547
H 1.4196 4.6779 0.8817
H 1.5510 4.0561 2.5495
C -0.5210 -2.0891 -0.8805
C 0.1910 0.4772 1.7712
H 0.7992 0.2320 -0.2589
C -0.5001 -0.0317 2.8595
F 0.9399 -0.9332 -4.4256
F -1.1840 -0.6651 -4.5271
O -0.0694 2.6890 0.2408
H 2.6787 3.5007 1.3229
C -0.2270 -1.5784 -4.3630
O -0.3667 -2.2625 -3.2110
H -0.1454 -0.4426 -2.1939
H -0.4871 0.5037 3.7970
C -1.1690 -1.9046 1.4975
H -1.7074 -2.8362 1.3881
C 1.6507 3.8143 1.4942
O 0.9308 1.6370 1.9779
H -0.7486 -3.1472 -0.8671
C -0.3277 -1.4982 -2.0557